**Reaction thermochemistry (computed, gas phase, 298.15 K, machine-learned potential, ±0.8 kcal/mol)**

| reaction | type | ΔH (kcal/mol) | ΔG (kcal/mol) |
| --- | --- | --- | --- |
| CC(=O)OC(=O)CCC(=O)C(=O)O + CN ⇌ CN=C(CCC(=O)OC(C)=O)C(=O)O + O | imine formation with methylamine | -2.4 | -0.6 |
| CC(=O)OC(=O)CCC(=O)C(=O)O + ClCl ⇌ CC(=O)OC(=O)CC(Cl)C(=O)C(=O)O + Cl | chlorination of a saturated carbon | -24.0 | -23.1 |
| CC(=O)OC(=O)CCC(=O)C(=O)O ⇌ CC(=O)OC(=O)CCC=O + O=C=O | loss of carbon dioxide | -7.6 | -18.4 |
| CC(=O)OC(=O)CCC(=O)C(=O)O + NO ⇌ CC(=O)OC(=O)CCC(=NO)C(=O)O + O | oxime formation | -13.2 | -10.8 |
| CC(=O)OC(=O)CCC(=O)C(=O)O + [H][H] ⇌ CC(=O)OC(=O)CCC(O)C(=O)O | hydrogenation of the C=O bond | -18.6 | -9.2 |
| CC(=O)OC(=O)CCC(=O)C(=O)O + CO ⇌ COC(O)(CCC(=O)OC(C)=O)C(=O)O | addition of methanol to the carbonyl group | -11.1 | 2.4 |
| CC(=O)OC(=O)CCC(=O)C(=O)O + O ⇌ CC(=O)OC(=O)CCC(O)(O)C(=O)O | hydration of the carbonyl group | -8.1 | 4.2 |
| CC(=O)OC(=O)CCC(=O)C(=O)O + ClCl ⇌ CC(=O)OC(=O)C(Cl)CC(=O)C(=O)O + Cl | chlorination of a saturated carbon | -22.4 | -22.2 |
| CC(=O)OC(=O)CCC(=O)C(F)F + ClCl ⇌ CC(=O)OC(=O)CC(Cl)C(=O)C(F)F + Cl | chlorination of a saturated carbon | -23.6 | -23.0 |
| CC(=O)OC(=O)CCC(=O)C(F)F + NO ⇌ CC(=O)OC(=O)CCC(=NO)C(F)F + O | oxime formation | -12.7 | -10.6 |
| CC(=O)OC(=O)CCC(=O)C(F)F + CO ⇌ COC(O)(CCC(=O)OC(C)=O)C(F)F | addition of methanol to the carbonyl group | -11.3 | 2.9 |
| CC(=O)OC(=O)CCC(=O)C(F)F + C ⇌ CC(=O)OC(=O)CCC=O + CC(F)F | exchange of groups with methane | 0.2 | -1.9 |
| CC(=O)OC(=O)CCC(=O)C(F)F + O ⇌ CC(=O)O + O=C(O)CCC(=O)C(F)F | hydrolysis of the C(=O)-O bond | -10.1 | -12.0 |
| CC(=O)OC(=O)CCC(=O)C(F)F + C ⇌ CCCC(=O)OC(C)=O + O=CC(F)F | exchange of groups with methane | 12.1 | 9.0 |
| CC(=O)OC(=O)CCC(=O)C(F)F + [H][H] ⇌ CC(=O)OC(=O)CCC(O)C(F)F | hydrogenation of the C=O bond | -20.1 | -10.6 |
| CC(=O)OC(=O)CCC(=O)C(F)F + CN ⇌ CN=C(CCC(=O)OC(C)=O)C(F)F + O | imine formation with methylamine | -2.7 | -2.1 |